# Electron affinities of radicals (calculated, gas phase, 298.15 K, machine-learned potential, ±1.8 kJ/mol)

| radical | anion | electron affinity (kJ/mol) |
| --- | --- | --- |
| [O-][N+]#C[C](F)F | [O-][N+]#C[C-](F)F | 183.5 |